Bonds broken and formed, computed (gas phase, 298.15 K, bond dissociation enthalpies in kcal/mol, ±0.5 kcal/mol):

CCC(C)(C)CN(C)C + chloromethane (CCl) -> CC(C)C(C)(C)CN(C)C + hydrogen chloride (Cl); broken C-H in CCC(C)(C)CN(C)C 98.1, C-Cl in chloromethane (CCl) 83.6; formed C-C in CC(C)C(C)(C)CN(C)C 85.6, H-Cl in hydrogen chloride (Cl) 103.0; ΔH 181.7 - 188.6 = -6.9 kcal/mol

N#CCC(O)CCN + hydrogen ([H][H]) -> N#CCCO + ethylamine (CCN); broken C-C in N#CCC(O)CCN 91.7, H-H in hydrogen ([H][H]) 104.1; formed C-H in N#CCCO 96.5, C-H in ethylamine (CCN) 101.7; ΔH 195.8 - 198.2 = -2.4 kcal/mol